Enthalpies of homolysis of CC#CC(CC)N=O, computed (isolated molecules, 298.15 K, some bonds left out, machine-learned potential, ±1.9 kJ/mol)

bond	radicals formed	enthalpy of homolysis (kJ/mol)
C-C	[CH3] (methyl radical) + [C]#CC(CC)N=O	528
C-C	[C]#CC + CC[CH]N=O	385
C-C	CC#C[CH]N=O + [CH2]C (ethyl radical)	239
C-N	CC#C[CH]CC + [N]=O	116
C-H	[CH2]C#CC(CC)N=O + [H] (hydrogen atom)	381
C-H	CC#C[C](CC)N=O + [H] (hydrogen atom)	276
C-H	[CH2]CC(C#CC)N=O + [H] (hydrogen atom)	426